Calculated conformers (isolated molecules, atoms numbered as in the SMILES, hydrogens last, ±0.4 kJ/mol):

**C[C@H](CC(N)=O)OC(=O)CCC(=O)O**

conformer: shape | energy above the lowest (kJ/mol)
- 1: C1-C2-C3-C4 96°; C2-C3-C4-N5 78°; C3-C4-N5-H21 -171°; C1-C2-O7-C8 -164°; C2-O7-C8-O9 2°; hydrogen bond N5-H···O9 2.22 Å | 0.00
- 2: C1-C2-C3-C4 -177°; C2-C3-C4-N5 -41°; C3-C4-N5-H21 25°; C1-C2-O7-C8 -130°; C2-O7-C8-O9 5°; hydrogen bond N5-H···O9 2.22 Å; hydrogen bond O14-H···O6 2.09 Å | 0.67
- 3: C1-C2-C3-C4 75°; C2-C3-C4-N5 175°; C3-C4-N5-H21 -173°; C1-C2-O7-C8 -162°; C2-O7-C8-O9 4° | 9.45
- 4: C1-C2-C3-C4 69°; C2-C3-C4-N5 -167°; C3-C4-N5-H21 -171°; C1-C2-O7-C8 -83°; C2-O7-C8-O9 0° | 9.67
- 5: C1-C2-C3-C4 -50°; C2-C3-C4-N5 -63°; C3-C4-N5-H21 174°; C1-C2-O7-C8 -82°; C2-O7-C8-O9 -2° | 10.71

**C[C@H](CC(N)=O)OC(=O)CCN**

- 1: C1-C2-C3-C4 -50°; C2-C3-C4-N5 -87°; C3-C4-N5-H19 177°; C1-C2-O7-C8 -157°; C2-O7-C8-O9 1°; hydrogen bond N5-H···N12 2.09 Å | 0.00
- 2: C1-C2-C3-C4 96°; C2-C3-C4-N5 76°; C3-C4-N5-H19 -9°; C1-C2-O7-C8 -163°; C2-O7-C8-O9 -1°; hydrogen bond N5-H···O9 2.21 Å | 6.80
- 3: C1-C2-C3-C4 98°; C2-C3-C4-N5 73°; C3-C4-N5-H19 -8°; C1-C2-O7-C8 -164°; C2-O7-C8-O9 3°; hydrogen bond N5-H···O9 2.14 Å | 8.48
- 4: C1-C2-C3-C4 -50°; C2-C3-C4-N5 -64°; C3-C4-N5-H19 14°; C1-C2-O7-C8 -81°; C2-O7-C8-O9 -1° | 10.54
- 5: C1-C2-C3-C4 69°; C2-C3-C4-N5 -158°; C3-C4-N5-H19 -7°; C1-C2-O7-C8 -83°; C2-O7-C8-O9 0° | 13.48

**C[C@H](CC(N)=O)OC(=O)CCl**

- 1: C1-C2-C3-C4 169°; C2-C3-C4-N5 71°; C3-C4-N5-H18 -14°; C1-C2-O7-C8 -82°; C2-O7-C8-O9 2° | 0.00
- 2: C1-C2-C3-C4 94°; C2-C3-C4-N5 80°; C3-C4-N5-H18 -9°; C1-C2-O7-C8 -163°; C2-O7-C8-O9 -1° | 0.31
- 3: C1-C2-C3-C4 95°; C2-C3-C4-N5 79°; C3-C4-N5-H18 -9°; C1-C2-O7-C8 -164°; C2-O7-C8-O9 2°; hydrogen bond N5-H···O9 2.27 Å | 0.52
- 4: C1-C2-C3-C4 -77°; C2-C3-C4-N5 -102°; C3-C4-N5-H18 -180°; C1-C2-O7-C8 -172°; C2-O7-C8-O9 1° | 2.28
- 5: C1-C2-C3-C4 74°; C2-C3-C4-N5 177°; C3-C4-N5-H18 -12°; C1-C2-O7-C8 -160°; C2-O7-C8-O9 -3° | 5.05

**C[C@H](CC(N)=O)OC(=O)Cc1ccc(F)cc1**

- 1: C1-C2-C3-C4 -72°; C2-C3-C4-N5 -112°; C3-C4-N5-H24 170°; C1-C2-O7-C8 -165°; C2-O7-C8-O9 1° | 0.00
- 2: C1-C2-C3-C4 -47°; C2-C3-C4-N5 -74°; C3-C4-N5-H24 12°; C1-C2-O7-C8 -155°; C2-O7-C8-O9 3° | 0.76
- 3: C1-C2-C3-C4 -49°; C2-C3-C4-N5 -64°; C3-C4-N5-H24 15°; C1-C2-O7-C8 -77°; C2-O7-C8-O9 -2° | 3.14
- 4: C1-C2-C3-C4 71°; C2-C3-C4-N5 -175°; C3-C4-N5-H24 -171°; C1-C2-O7-C8 -158°; C2-O7-C8-O9 -5° | 9.46

**C[C@H](CC(N)=O)OC(=O)Cc1ccco1**

- 1: C1-C2-C3-C4 -50°; C2-C3-C4-N5 -66°; C3-C4-N5-H22 172°; C1-C2-O7-C8 -79°; C2-O7-C8-O9 -2° | 0.00
- 2: C1-C2-C3-C4 -47°; C2-C3-C4-N5 -65°; C3-C4-N5-H22 173°; C1-C2-O7-C8 -153°; C2-O7-C8-O9 0° | 1.39
- 3: C1-C2-C3-C4 96°; C2-C3-C4-N5 79°; C3-C4-N5-H22 -172°; C1-C2-O7-C8 -163°; C2-O7-C8-O9 -2°; hydrogen bond N5-H···O9 2.24 Å | 2.35
- 4: C1-C2-C3-C4 96°; C2-C3-C4-N5 76°; C3-C4-N5-H22 -172°; C1-C2-O7-C8 -164°; C2-O7-C8-O9 -1°; hydrogen bond N5-H···O9 2.20 Å | 2.67
- 5: C1-C2-C3-C4 69°; C2-C3-C4-N5 -168°; C3-C4-N5-H22 -11°; C1-C2-O7-C8 -160°; C2-O7-C8-O9 3° | 8.05

**C[C@H](CC(N)=O)OC(=O)Cc1cccs1**

- 1: C1-C2-C3-C4 -54°; C2-C3-C4-N5 -75°; C3-C4-N5-H22 17°; C1-C2-O7-C8 -84°; C2-O7-C8-O9 0° | 0.00
- 2: C1-C2-C3-C4 -48°; C2-C3-C4-N5 -60°; C3-C4-N5-H22 14°; C1-C2-O7-C8 -78°; C2-O7-C8-O9 -3° | 2.03
- 3: C1-C2-C3-C4 96°; C2-C3-C4-N5 75°; C3-C4-N5-H22 -173°; C1-C2-O7-C8 -162°; C2-O7-C8-O9 -5°; hydrogen bond N5-H···O9 2.21 Å | 2.15
- 4: C1-C2-C3-C4 96°; C2-C3-C4-N5 76°; C3-C4-N5-H22 -173°; C1-C2-O7-C8 -163°; C2-O7-C8-O9 -2°; hydrogen bond N5-H···O9 2.19 Å | 4.36